**Reaction enthalpies from bond strengths, calculated (gas phase, 298.15 K, bond dissociation enthalpies in kJ/mol, ±2 kJ/mol)**

CSCCCCCC=O + bromine, BrBr -> O=CCBr + CSCCCCBr
Broken: C-C in CSCCCCCC=O 346.1, Br-Br in bromine, BrBr 192.5
Formed: C-Br in O=CCBr 256.4, C-Br in CSCCCCBr 300.9
ΔH = 538.6 - 557.3 = -18.7 kJ/mol